# Computed heats of reaction (gas phase, 298.15 K, ±0.6 kcal/mol)

| reaction | ΔH (kcal/mol) | ΔG (kcal/mol) |
| --- | --- | --- |
| CCCN=C(C)OC + C = CCC + CN=C(C)OC | 4.8 | 2.8 |
| CCCN=C(C)OC + ClCl = COC(C)=NCC(C)Cl + Cl | -32.3 | -31.4 |
| CCN=C(C)OC + ClCl = COC(C)=NC(C)Cl + Cl | -33.0 | -32.0 |
| CCN=C(C)OC + C = CC + CN=C(C)OC | 4.5 | 3.4 |
| CCN=C(CC#N)OC + C = CC#N + CCN=C(C)OC | -1.5 | -3.5 |
| CCN=C(CC#N)OC + [H][H] = CCNC(CC#N)OC | -15.6 | -7.3 |